# Effects of one substituent, calculated (gas phase, 298.15 K, ±2 kJ/mol)

## Bond dissociation enthalpy

substituent      molecule                  product                            bond dissociation enthalpy (kJ/mol)
vinyl            C=CCC(O)(OC)OC            C=C[CH]C(O)(OC)OC + [H]            366.1
2-thienyl        COC(O)(Cc1cccs1)OC        COC(O)([CH]c1cccs1)OC + [H]        370.0
4-cyanophenyl    COC(O)(Cc1ccc(C#N)cc1)OC  COC(O)([CH]c1ccc(C#N)cc1)OC + [H]  377.0
methoxy          COCC(O)(OC)OC             CO[CH]C(O)(OC)OC + [H]             402.9
methoxycarbonyl  COC(=O)CC(O)(OC)OC        COC(=O)[CH]C(O)(OC)OC + [H]        411.3
tert-butyl       COC(O)(CC(C)(C)C)OC       COC(O)([CH]C(C)(C)C)OC + [H]       419.8
fluoromethyl     COC(O)(CCF)OC             COC(O)([CH]CF)OC + [H]             425.2
methylsulfonyl   COC(O)(CS(C)(=O)=O)OC     COC(O)([CH]S(C)(=O)=O)OC + [H]     434.0
H                COC(C)(O)OC               [CH2]C(O)(OC)OC + [H]              435.7

## Deprotonation enthalpy

substituent             molecule                  product                       deprotonation enthalpy (kJ/mol)
carboxy                 CC(CCC(=O)O)C(=O)O        CC(C[CH-]C(=O)O)C(=O)O        1473.3
methylsulfonyl          CC(CCC(=O)O)S(C)(=O)=O    CC(C[CH-]C(=O)O)S(C)(=O)=O    1480.2
carbamoyl               CC(CCC(=O)O)C(N)=O        CC(C[CH-]C(=O)O)C(N)=O        1482.0
hydroxymethyl           CC(CO)CCC(=O)O            CC(CO)C[CH-]C(=O)O            1487.9
nitro                   CC(CCC(=O)O)[N+](=O)[O-]  CC(C[CH-]C(=O)O)[N+](=O)[O-]  1489.5
hydroxy                 CC(O)CCC(=O)O             CC(O)C[CH-]C(=O)O             1498.1
bromo                   CC(Br)CCC(=O)O            CC(Br)C[CH-]C(=O)O            1501.6
dimethoxyphosphoryloxy  COP(=O)(OC)OC(C)CCC(=O)O  COP(=O)(OC)OC(C)C[CH-]C(=O)O  1502.1
formyl                  CC(C=O)CCC(=O)O           CC(C=O)C[CH-]C(=O)O           1505.1
acetyl                  CC(=O)C(C)CCC(=O)O        CC(=O)C(C)C[CH-]C(=O)O        1506.3
mercapto                CC(S)CCC(=O)O             CC(S)C[CH-]C(=O)O             1512.3
methoxycarbonyl         COC(=O)C(C)CCC(=O)O       COC(=O)C(C)C[CH-]C(=O)O       1522.8
ethynyl                 C#CC(C)CCC(=O)O           C#CC(C)C[CH-]C(=O)O           1524.2
benzyl                  CC(CCC(=O)O)Cc1ccccc1     CC(C[CH-]C(=O)O)Cc1ccccc1     1526.2
phenyl                  CC(CCC(=O)O)c1ccccc1      CC(C[CH-]C(=O)O)c1ccccc1      1528.2
aminomethyl             CC(CN)CCC(=O)O            CC(CN)C[CH-]C(=O)O            1531.7
vinyl                   C=CC(C)CCC(=O)O           C=CC(C)C[CH-]C(=O)O           1533.1
ethyl                   CCC(C)CCC(=O)O            CCC(C)C[CH-]C(=O)O            1534.1
isopropyl               CC(C)C(C)CCC(=O)O         CC(C)C(C)C[CH-]C(=O)O         1534.5
dimethylamino           CC(CCC(=O)O)N(C)C         CC(C[CH-]C(=O)O)N(C)C         1537.9